Vibrations, computed (gas phase, harmonic)

**NC(=O)NS(=O)(=O)c1cc(OC(F)(F)F)co1, C6H5F3N2O5S**

Vibrational wavenumbers, cm⁻¹: 15, 23, 42, 56, 68, 88, 135, 156, 212, 259, 303, 322, 350, 373, 390, 413, 431, 446, 493, 529, 550, 556, 584, 614, 615, 634, 645, 675, 699, 767, 776, 816, 857, 890, 912, 940, 991, 1016, 1115, 1137, 1166, 1203, 1226, 1240, 1257, 1309, 1319, 1357, 1401, 1410, 1451, 1547, 1631, 1649, 1814, 3290, 3299, 3579, 3594, 3722
Zero-point energy: 3.680 eV
Entropy at 298.15 K (vibrations below 60 cm^-1 counted as 60): 529.2 J/(mol K)
Rotational constants (GHz): 0.772, 0.236, 0.214

**CC(C)(C)/C=N\C(=O)CC1CCC1, C11H19NO**

Vibrational wavenumbers, cm⁻¹: 31, 38, 53, 98, 109, 140, 170, 200, 220, 257, 279, 283, 324, 336, 352, 366, 397, 416, 487, 543, 638, 659, 678, 772, 784, 796, 862, 893, 916, 929, 937, 941, 955, 962, 969, 970, 990, 1056, 1059, 1068, 1118, 1141, 1166, 1203, 1225, 1246, 1253, 1258, 1259, 1268, 1278, 1297, 1300, 1346, 1400, 1404, 1414, 1424, 1443, 1457, 1484, 1486, 1491, 1494, 1497, 1511, 1517, 1519, 1531, 1737, 1744, 3027, 3029, 3030, 3036, 3046, 3050, 3066, 3069, 3074, 3082, 3102, 3104, 3106, 3113, 3115, 3120, 3128, 3133, 3138
Zero-point energy: 7.712 eV
Entropy at 298.15 K (vibrations below 60 cm^-1 counted as 60): 498.9 J/(mol K)
Rotational constants (GHz): 1.579, 0.403, 0.379